## Geometry, calculated (gas phase, Å, at the energy minimum)

60
C21H37NO
C -1.17 1.73 -1.97
H -2.73 4.35 -0.88
C 1.05 -4.44 1.96
H -1.55 2.72 -5.30
C 1.01 0.82 -0.85
H -1.52 2.19 0.02
H -0.79 0.54 4.20
C -1.12 2.12 -4.49
H 0.01 -0.31 -3.46
C 0.54 0.90 0.60
H -0.49 0.56 0.67
H -1.07 -0.26 2.68
H -0.48 4.33 -2.85
H -1.32 -0.37 -1.36
H 0.87 -0.19 -1.24
H 0.52 -1.54 4.95
H 2.09 1.00 -0.87
H 0.60 2.84 -1.46
C -0.32 -1.54 4.24
C -1.07 -0.24 -3.52
C 1.37 -1.40 1.21
H -0.74 -3.61 3.89
H -1.00 0.27 -5.62
H 0.16 -4.36 1.33
C -1.68 2.56 -3.16
H 0.85 1.72 -2.77
H -0.04 2.27 -4.53
H 3.59 -2.90 0.76
H -1.44 -1.26 -3.68
C -1.50 3.99 -2.67
H -2.17 4.68 -3.16
C 0.36 1.83 -1.80
H 3.73 -3.69 2.35
C 0.98 0.38 3.02
H 2.43 0.43 1.47
C -0.26 -2.79 3.36
H 0.95 1.47 3.12
C 2.07 -2.30 2.24
H 1.64 -3.62 3.86
O 2.20 -4.35 1.12
H -2.55 0.56 -4.85
C -1.47 0.64 -4.70
H -0.99 4.34 -0.57
C 3.03 -3.30 1.60
H 1.76 0.05 3.71
H 1.85 -1.53 0.24
C -1.79 3.87 -1.15
H -0.87 -2.62 2.47
N -1.90 2.41 -0.89
H -2.76 2.36 -3.18
H 0.34 -1.72 1.07
H 0.56 1.95 0.92
C -1.62 0.29 -2.19
C -0.36 -0.19 3.51
C 1.39 0.08 1.58
H 1.03 -5.41 2.46
H 2.62 -1.69 2.96
H -1.22 -1.60 4.85
H -2.72 0.28 -2.20
C 1.12 -3.27 2.96
SMILES: C1CC[C@H]2COC[C@H]2C[C@@H](CCC[C@]23CCCC[C@@H]2CCN3)C1